Relaxed molecules, calculated positions (Å). Atoms in no particular order

25
C10H12O3
C 1.748 -1.174 2.060
H -1.998 -0.668 -1.803
H 0.718 1.767 -0.466
H -0.365 0.031 4.413
C -0.172 1.438 -0.996
C -1.060 -0.777 -1.255
H 1.222 0.948 -2.671
C 1.053 -0.791 0.920
C 0.208 0.781 -2.318
C -0.660 0.179 2.293
H 1.450 -1.027 -0.059
H -0.534 -0.246 -4.367
H 1.787 -1.176 4.208
H -0.990 -1.778 -0.841
H -1.601 0.705 2.388
O -0.705 1.276 -3.272
H -0.803 2.305 -1.183
C 1.245 -0.879 3.323
H 2.686 -1.705 1.963
O -0.336 0.685 -4.538
O 0.046 -0.603 -2.148
C -0.914 0.332 -0.206
H -1.899 0.682 0.099
C -0.162 -0.107 1.025
C 0.037 -0.202 3.437

Bonds of each atom but hydrogen, with their lengths:
C1: C8 1.389, C18 1.391, H19 1.082
C5: H3 1.087, C9 1.524, H17 1.088, C22 1.549
C6: H2 1.092, H14 1.085, O21 1.432, C22 1.533
C8: C1 1.389, H11 1.082, C24 1.398
C9: C5 1.524, H7 1.087, O16 1.410, O21 1.404
C10: H15 1.082, C24 1.392, C25 1.393
O16: C9 1.410, O20 1.445
C18: C1 1.391, H13 1.079, C25 1.389
O20: H12 0.967, O16 1.445
O21: C6 1.432, C9 1.404
C22: C5 1.549, C6 1.533, H23 1.089, C24 1.508
C24: C8 1.398, C10 1.392, C22 1.508
C25: H4 1.081, C10 1.393, C18 1.389

Aromatic bonds: C1:C8, C1:C18, C8:C24, C10:C24, C10:C25, C18:C25

C22 [C@H]: H23, C24, C6 anticlockwise seen from C5

SMILES: OO[C@H]1C[C@H](c2ccccc2)CO1

Atoms in the order of the SMILES: O20, O16, C9, C5, C22, C24, C10, C25, C18, C1, C8, C6, O21

---

20
C5H7BN2O4S
H -3.403 1.160 -1.533
H -0.795 -0.178 2.569
C 1.158 -0.222 1.019
H 3.225 -0.579 -1.465
H -2.463 1.096 -0.012
O 2.269 0.040 3.292
C -2.407 1.137 -1.095
H 2.113 0.113 4.236
N -0.049 -0.211 0.423
C 1.081 -0.455 -1.665
H 1.029 -0.537 -2.740
O -0.089 -0.074 3.216
H -1.820 1.984 -1.438
N 2.326 -0.353 0.371
C -0.062 -0.327 -0.899
O -2.401 -1.460 -1.152
O -1.440 -0.232 -3.091
B 1.117 -0.079 2.599
S -1.670 -0.351 -1.682
C 2.277 -0.472 -0.953

Bonds of each atom but hydrogen, with their lengths:
C3: N9 1.346, N14 1.342, B18 1.587
O6: H8 0.960, B18 1.350
C7: H1 1.088, H5 1.085, H13 1.086, S19 1.761
N9: C3 1.346, C15 1.327
C10: H11 1.079, C15 1.382, C20 1.392
O12: H2 0.963, B18 1.355
N14: C3 1.342, C20 1.330
C15: N9 1.327, C10 1.382, S19 1.789
O16: S19 1.430
O17: S19 1.433
B18: C3 1.587, O6 1.350, O12 1.355
S19: C7 1.761, C15 1.789, O16 1.430, O17 1.433
C20: H4 1.083, C10 1.392, N14 1.330

Double bonds: O16=S19, O17=S19
Aromatic bonds: C3:N9, C3:N14, N9:C15, C10:C15, C10:C20, N14:C20

SMILES: CS(=O)(=O)c1ccnc(B(O)O)n1

Atoms in the order of the SMILES: C7, S19, O16, O17, C15, C10, C20, N14, C3, B18, O12, O6, N9